Computed bond lengths and angles (isolated molecules, atoms numbered as in the SMILES, hydrogens last)

**NC(=O)c1cnccc1C(F)(F)F**

| bond | length (Å) |
| --- | --- |
| N1-C2 | 1.353 |
| C2=O3 | 1.215 |
| C2-C4 | 1.506 |
| C4:C5 | 1.397 |
| C5:N6 | 1.331 |
| N6:C7 | 1.334 |
| C7:C8 | 1.388 |
| C8:C9 | 1.389 |
| C9-C10 | 1.507 |
| C10-F11 | 1.331 |
| C10-F12 | 1.349 |
| C10-F13 | 1.331 |
| C9:C4 | 1.395 |

| angle | value (degrees) |
| --- | --- |
| N1-C2-O3 | 123.1 |
| N1-C2-C4 | 116.8 |
| O3-C2-C4 | 119.9 |
| C2-C4-C5 | 115.3 |
| C2-C4-C9 | 127.4 |
| C5-C4-C9 | 117.3 |
| C4-C5-N6 | 124.5 |
| C5-N6-C7 | 117.0 |
| N6-C7-C8 | 123.5 |
| C7-C8-C9 | 118.8 |
| C8-C9-C10 | 118.7 |
| C8-C9-C4 | 118.8 |
| C10-C9-C4 | 122.5 |
| C9-C10-F11 | 111.9 |

**O=C(N[C@H](O)Cl)c1ccccc1**

| bond | length (Å) |
| --- | --- |
| O1=C2 | 1.224 |
| C2-N3 | 1.368 |
| N3-C4 | 1.435 |
| C4-O5 | 1.354 |
| C4-Cl6 | 1.843 |
| C2-C7 | 1.490 |
| C7:C8 | 1.395 |
| C8:C9 | 1.390 |
| C9:C10 | 1.390 |
| C10:C11 | 1.392 |
| C11:C12 | 1.388 |
| C12:C7 | 1.394 |

| angle | value (degrees) |
| --- | --- |
| O1-C2-N3 | 122.0 |
| O1-C2-C7 | 121.9 |
| N3-C2-C7 | 116.1 |
| C2-N3-C4 | 121.3 |
| N3-C4-O5 | 113.6 |
| N3-C4-Cl6 | 108.7 |
| O5-C4-Cl6 | 111.4 |
| C2-C7-C8 | 122.7 |
| C2-C7-C12 | 117.4 |
| C8-C7-C12 | 119.9 |
| C7-C8-C9 | 120.0 |
| C8-C9-C10 | 120.0 |
| C9-C10-C11 | 120.1 |
| C10-C11-C12 | 120.1 |

**COC(=O)c1cccc2cc(C(=O)O)[nH]c12**

| bond | length (Å) |
| --- | --- |
| C1-O2 | 1.432 |
| O2-C3 | 1.338 |
| C3=O4 | 1.213 |
| C3-C5 | 1.473 |
| C5:C6 | 1.387 |
| C6:C7 | 1.404 |
| C7:C8 | 1.383 |
| C8:C9 | 1.402 |
| C9:C10 | 1.427 |
| C10:C11 | 1.373 |
| C11-C12 | 1.461 |
| C12=O13 | 1.207 |
| C12-O14 | 1.345 |
| C11:N15 | 1.374 |
| N15:C16 | 1.358 |
| C16:C5 | 1.404 |
| C16:C9 | 1.416 |

| angle | value (degrees) |
| --- | --- |
| C1-O2-C3 | 114.4 |
| O2-C3-O4 | 123.1 |
| O2-C3-C5 | 113.4 |
| O4-C3-C5 | 123.5 |
| C3-C5-C6 | 123.6 |
| C3-C5-C16 | 119.1 |
| C6-C5-C16 | 117.3 |
| C5-C6-C7 | 121.4 |
| C6-C7-C8 | 121.1 |
| C7-C8-C9 | 119.0 |
| C8-C9-C10 | 134.1 |
| C8-C9-C16 | 119.2 |
| C10-C9-C16 | 106.7 |
| C9-C10-C11 | 106.4 |